**Calculated bonds broken and formed (isolated molecules, 298.15 K, bond dissociation enthalpies in kJ/mol, ±3 kJ/mol)**

CC(C)c1ccnc(CC(=O)c2ccccc2)n1 + CCl → CCc1nccc(C(C)C)n1 + O=C(Cl)c1ccccc1: ΔH -24.5 kJ/mol
  broken: C-C in CC(C)c1ccnc(CC(=O)c2ccccc2)n1 314.2, C-Cl in CCl 349.7
  formed: C-C in CCc1nccc(C(C)C)n1 336.9, C-Cl in O=C(Cl)c1ccccc1 351.5

Nc1ccc(C(=O)C(=O)F)cc1 + [H][H] → Nc1ccccc1 + O=CC(=O)F: ΔH 14.3 kJ/mol
  broken: C-C in Nc1ccc(C(=O)C(=O)F)cc1 432.6, H-H in [H][H] 435.4
  formed: C-H in Nc1ccccc1 475.5, C-H in O=CC(=O)F 378.2